**(AlP)8 clusters by shape (from a machine-learned potential, ±0.017 eV), calculated**

shape                        neighbours per atom  length × width × height (Å)  energy above the lowest (eV)
hollow cage                  3.0                  6.1 × 4.0 × 4.0              0.00
block of 2 × 2 × 4 atoms     3.5                  7.4 × 3.2 × 3.1              2.07
stack of 2 rings of 8 atoms  3.0                  5.8 × 5.8 × 2.8              1.42

Lowest (Å):
Al (-0.56, -0.02, 1.99); P (-0.37, -0.72, 4.18); Al (-0.52, 1.27, 5.27); P (0.60, 1.72, 7.25); P (-1.22, 1.89, 0.88); Al (-0.32, 3.20, 2.56); P (-1.25, 3.41, 4.63); Al (0.64, 3.66, 5.93); P (1.54, -0.56, 1.10); Al (1.78, -0.23, 3.38); P (3.59, 0.81, 4.31); Al (2.60, 1.85, 6.12); Al (1.12, 1.68, 0.80); P (1.83, 3.68, 1.72); Al (2.85, 2.93, 3.61); P (2.87, 4.13, 5.59)


**(MgO)15 clusters by shape (from a machine-learned potential, ±1.7 kJ/mol)**

shape	neighbours per atom	length × width × height (Å)	energy above the lowest of the shapes tried (kJ/mol)
stack of 3 rings of 10 atoms	3.3	6.5 × 6.2 × 4.0	226
stack of 5 rings of 6 atoms	3.6	7.9 × 4.1 × 3.6	0
block of 2 × 3 × 5 atoms	3.9	8.0 × 4.2 × 2.2	38

Lowest (Å):
30
Mg15O15
Mg      1.813      0.002      0.351
O       0.973      1.690      0.265
Mg     -0.908      1.561      0.346
O      -1.952     -0.009      0.266
Mg     -0.898     -1.572      0.353
O       0.984     -1.691      0.272
O       2.057      0.007      2.273
Mg      0.991      1.728      2.255
O      -1.033      1.778      2.267
Mg     -1.993     -0.004      2.257
O      -1.021     -1.780      2.275
Mg      1.002     -1.720      2.263
Mg      1.965      0.012      4.216
O       1.025      1.794      4.211
Mg     -0.988      1.703      4.210
O      -2.065      0.000      4.213
Mg     -0.977     -1.696      4.218
O       1.037     -1.777      4.219
O       2.054      0.016      6.159
Mg      0.989      1.737      6.167
O      -1.035      1.786      6.153
Mg     -1.996      0.004      6.169
O      -1.024     -1.771      6.161
Mg      0.999     -1.711      6.175
Mg      1.807      0.020      8.080
O       0.968      1.708      8.158
Mg     -0.913      1.579      8.074
O      -1.957      0.009      8.160
Mg     -0.903     -1.555      8.081
O       0.978     -1.673      8.166